Tautomers (computed, isolated molecules, 298.15 K, machine-learned potential, ±1.5 kJ/mol)

| tautomer A | tautomer B | ΔH (A to B) (kJ/mol) | ΔG (A to B) (kJ/mol) | B at equilibrium (%) |
| --- | --- | --- | --- | --- |
| CCC(=O)N(C)CBr | CC=C(O)N(C)CBr | 89.4 | 89.6 | <1 |